## Computed deprotonation enthalpies (isolated molecules, 298.15 K, from a machine-learned potential, ±2 kJ/mol)

### CN(C)CNC(=O)NCCc1ccccc1

ion formed: atom, deprotonation enthalpy (kJ/mol)
CN(C)CNC(=O)[N-]CCc1ccccc1: N, 1500
CN(C)C[N-]C(=O)NCCc1ccccc1: N, 1509

### CC1C2C(N)C12

CC1C2C([NH-])C12: N, 1622

### NC(=O)CNCc1ccccc1

[NH-]C(=O)CNCc1ccccc1: N, 1486
NC(=O)C[N-]Cc1ccccc1: N, 1547
NC(=O)[CH-]NCc1ccccc1: C, 1554